Calculated forces (±0.00018 hartree/bohr), one bond to hydrogen stretched or pressed. Atoms in the order of the SMILES, hydrogens last

molecule,bond,relaxed length (bohr),length (bohr),"force on H, away from its neighbour (hartree/bohr)",energy above the relaxed shape (hartree)
CC(=O)O/C=C/C=C\C=C\CC#N,C10–H22,2.048,2.661,-0.0910,0.0376
CN(Cc1ccc(C#N)cc1)C(=O)CO,C3–H19,2.054,2.465,-0.0785,0.0197
CN(C)COC(=N)CC#N,N7–H19,1.918,2.110,-0.0613,0.0065
O=[N+]([O-])/C=C/C=C/C=C/c1ccccc1,C5–H17,2.046,2.455,-0.0819,0.0204